Bond lengths and angles, computed (isolated molecules, atoms numbered as in the SMILES, hydrogens last):

**ON1CCC(C(F)(F)F)CC1**

bond,length (Å)
O1-N2,1.439
N2-C3,1.458
C3-C4,1.520
C4-C5,1.526
C5-C6,1.507
C6-F7,1.340
C6-F8,1.340
C6-F9,1.340
C5-C10,1.526
C10-C11,1.520
C11-N2,1.458

angle,value (degrees)
O1-N2-C3,105.7
O1-N2-C11,105.8
C3-N2-C11,110.3
N2-C3-C4,109.4
C3-C4-C5,110.0
C4-C5-C6,111.3
C4-C5-C10,110.1
C6-C5-C10,111.4
C5-C6-F7,111.7
C5-C6-F8,112.3
C5-C6-F9,111.7
F7-C6-F8,107.0
F7-C6-F9,106.9
F8-C6-F9,107.0

**c1ccc2c(c1)CC[C@@H](CN1CCCOC1)N2**

bond,length (Å)
C1:C2,1.392
C2:C3,1.385
C3:C4,1.400
C4:C5,1.403
C5:C6,1.393
C5-C7,1.511
C7-C8,1.525
C8-C9,1.520
C9-C10,1.518
C10-N11,1.456
N11-C12,1.459
C12-C13,1.520
C13-C14,1.516
C14-O15,1.419
O15-C16,1.398
C9-N17,1.446
C6:C1,1.388
C16-N11,1.453
N17-C4,1.390

angle,value (degrees)
C2-C1-C6,119.0
C1-C2-C3,120.2
C2-C3-C4,120.7
C3-C4-C5,119.5
C3-C4-N17,120.0
C5-C4-N17,120.5
C4-C5-C6,118.8
C4-C5-C7,120.5
C6-C5-C7,120.7
C5-C6-C1,121.8
C5-C7-C8,111.9
C7-C8-C9,109.6
C8-C9-C10,112.2
C8-C9-N17,108.2